Calculated conformers (isolated molecules, atoms numbered as in the SMILES, hydrogens last, machine-learned potential, ±0.4 kJ/mol)

C(=N/c1cccc(CCC[C@H]2CCCCO2)n1)/c1ccccc1:

| conformer | shape | ΔE (kJ/mol) |
| --- | --- | --- |
| 1 | C1-N2-C3-C4 123°; C6-C7-C8-C9 -59°; C7-C8-C9-C10 -59°; C8-C9-C10-C11 176°; C9-C10-C11-C12 66°; C10 on C11 equatorial | 0.00 |
| 2 | C1-N2-C3-C4 -119°; C6-C7-C8-C9 -121°; C7-C8-C9-C10 58°; C8-C9-C10-C11 58°; C9-C10-C11-C12 59°; C10 on C11 equatorial | 5.73 |
| 3 | C1-N2-C3-C4 -78°; C6-C7-C8-C9 -22°; C7-C8-C9-C10 -65°; C8-C9-C10-C11 170°; C9-C10-C11-C12 175°; C10 on C11 equatorial | 7.18 |
| 4 | C1-N2-C3-C4 -80°; C6-C7-C8-C9 -80°; C7-C8-C9-C10 -63°; C8-C9-C10-C11 -176°; C9-C10-C11-C12 -63°; C10 on C11 equatorial | 8.82 |
| 5 | C1-N2-C3-C4 -127°; C6-C7-C8-C9 130°; C7-C8-C9-C10 -170°; C8-C9-C10-C11 100°; C9-C10-C11-C12 -57°; C10 on C11 equatorial | 11.73 |

C(=N\c1cccc(CCC[C@H]2CCCCO2)n1)/c1ccccc1:

| conformer | shape | ΔE (kJ/mol) |
| --- | --- | --- |
| 1 | C1-N2-C3-C4 155°; C6-C7-C8-C9 79°; C7-C8-C9-C10 67°; C8-C9-C10-C11 -177°; C9-C10-C11-C12 179°; C10 on C11 equatorial | 0.00 |
| 2 | C1-N2-C3-C4 -170°; C6-C7-C8-C9 -111°; C7-C8-C9-C10 -179°; C8-C9-C10-C11 174°; C9-C10-C11-C12 64°; C10 on C11 equatorial | 1.91 |
| 3 | C1-N2-C3-C4 -163°; C6-C7-C8-C9 -74°; C7-C8-C9-C10 -63°; C8-C9-C10-C11 175°; C9-C10-C11-C12 65°; C10 on C11 equatorial | 4.75 |
| 4 | C1-N2-C3-C4 -161°; C6-C7-C8-C9 36°; C7-C8-C9-C10 59°; C8-C9-C10-C11 74°; C9-C10-C11-C12 171°; C10 on C11 equatorial | 9.61 |
| 5 | C1-N2-C3-C4 -168°; C6-C7-C8-C9 -36°; C7-C8-C9-C10 -56°; C8-C9-C10-C11 -58°; C9-C10-C11-C12 -51°; C10 on C11 equatorial | 12.15 |

CCCC(=N)OCCO:

| conformer | shape | ΔE (kJ/mol) |
| --- | --- | --- |
| 1 | C1-C2-C3-C4 180°; C2-C3-C4-N5 -111°; C3-C4-O6-C7 176°; C4-O6-C7-C8 72°; O6-C7-C8-O9 -97°; hydrogen bond O9-H···N5 1.91 Å | 0.00 |
| 2 | C1-C2-C3-C4 179°; C2-C3-C4-N5 110°; C3-C4-O6-C7 173°; C4-O6-C7-C8 72°; O6-C7-C8-O9 -96°; hydrogen bond O9-H···N5 1.91 Å | 0.05 |
| 3 | C1-C2-C3-C4 61°; C2-C3-C4-N5 73°; C3-C4-O6-C7 -176°; C4-O6-C7-C8 -73°; O6-C7-C8-O9 94°; hydrogen bond O9-H···N5 1.89 Å | 1.69 |
| 4 | C1-C2-C3-C4 58°; C2-C3-C4-N5 -121°; C3-C4-O6-C7 -178°; C4-O6-C7-C8 178°; O6-C7-C8-O9 -62° | 4.25 |
| 5 | C1-C2-C3-C4 -61°; C2-C3-C4-N5 -79°; C3-C4-O6-C7 -178°; C4-O6-C7-C8 179°; O6-C7-C8-O9 62° | 7.64 |